# Computed geometry (gas phase, Å, at the energy minimum)

28
C11H11F4NO
H 1.8613 0.4470 1.4958
C 0.1059 1.3802 0.6966
C 2.3283 2.3386 0.6051
C -2.2608 -1.6833 -1.6167
F 2.6282 4.4256 -0.4281
H -0.2484 -1.5476 -2.2159
C 1.8021 3.4322 -0.0599
C -0.8571 -1.1762 -1.3952
C 0.8840 -3.4217 0.9200
H 1.6918 -2.7926 1.2866
C 1.4704 1.3131 0.9810
H 3.3860 2.3004 0.8183
O 0.3024 -2.8533 -0.2525
C -0.3850 2.4951 0.0214
F -3.1009 -1.2634 -0.6605
H -1.4408 2.5584 -0.2098
C -0.2582 -1.6423 -0.0915
H 1.2589 -4.3915 0.6131
H -1.7650 0.3553 0.5721
N -0.2200 -1.0408 1.0208
H -1.0870 0.4181 2.1823
F -2.3250 -3.0138 -1.6408
H 0.1364 -3.5237 1.7028
C -0.8312 0.2784 1.1319
H -0.8856 -0.0904 -1.4413
H 0.0898 4.4008 -0.8894
F -2.7389 -1.2363 -2.7840
C 0.4585 3.5336 -0.3624
SMILES: CO/C(CC(F)(F)F)=N/Cc1ccc(F)cc1